## Calculated oxidation of the C(=O)-H group with hydrogen peroxide with OO by substituent (gas phase, 298.15 K, ±0.6 kcal/mol)

substituent	molecule	product	reaction enthalpy (kcal/mol)
hydroxy	CC(=O)NCC(O)CC=O	CC(=O)NCC(O)CC(=O)O + O	-89.6
dimethylamino	CC(=O)NCC(CC=O)N(C)C	CC(=O)NCC(CC(=O)O)N(C)C + O	-88.7
methyl	CC(=O)NCC(C)CC=O	CC(=O)NCC(C)CC(=O)O + O	-88.7
cyano	CC(=O)NCC(C#N)CC=O	CC(=O)NCC(C#N)CC(=O)O + O	-88.3
isopropyl	CC(=O)NCC(CC=O)C(C)C	CC(=O)NCC(CC(=O)O)C(C)C + O	-88.2
H	CC(=O)NCCCC=O	CC(=O)NCCCC(=O)O + O	-88.2